Enthalpies of homolysis (computed, isolated molecules, 298.15 K, from a machine-learned potential, ±0.5 kcal/mol)

OCC1CC(c2ccccc2)CO1:

bond	radicals formed	enthalpy of homolysis (kcal/mol)
C-C	[CH2]O + [CH]1CC(c2ccccc2)CO1	84.6
C-H	OCC1C[C](c2ccccc2)CO1 + [H] (hydrogen atom)	85.5
C-H	OCC1CC(c2ccccc2)[CH]O1 + [H] (hydrogen atom)	93.6
C-H	OC[C]1CC(c2ccccc2)CO1 + [H] (hydrogen atom)	93.9
C-H	O[CH]C1CC(c2ccccc2)CO1 + [H] (hydrogen atom)	95.1
C-O	[OH] (hydroxyl radical) + [CH2]C1CC(c2ccccc2)CO1	96.8
C-H	OCC1[CH]C(c2ccccc2)CO1 + [H] (hydrogen atom)	98.6
C-C	OCC1C[CH]CO1 + [c]1ccccc1 (phenyl radical)	100.7
O-H	[O]CC1CC(c2ccccc2)CO1 + [H] (hydrogen atom)	106.7
C-H	OCC1CC(c2[c]cccc2)CO1 + [H] (hydrogen atom)	111.8
C-H	OCC1CC(c2c[c]ccc2)CO1 + [H] (hydrogen atom)	112.4
C-H	OCC1CC(c2cc[c]cc2)CO1 + [H] (hydrogen atom)	112.9

CS(=O)(=O)c1csc([N+](=O)[O-])n1:

bond	radicals formed	enthalpy of homolysis (kcal/mol)
C-N	CS(=O)(=O)c1cs[c]n1 + O=[N+][O-]	64.4
C-S	[CH3] (methyl radical) + O=[N+]([O-])c1nc([S](=O)=O)cs1	74.6
C-S	C[S](=O)=O + O=[N+]([O-])c1n[c]cs1	81.6
C-H	[CH2]S(=O)(=O)c1csc([N+](=O)[O-])n1 + [H] (hydrogen atom)	104.9
C-H	CS(=O)(=O)c1[c]sc([N+](=O)[O-])n1 + [H] (hydrogen atom)	121.0

CC(=O)NC1C=C([SiH3])C1:

bond	radicals formed	enthalpy of homolysis (kcal/mol)
C-H	CC(=O)N[C]1C=C([SiH3])C1 + [H] (hydrogen atom)	83.7
C-N	CC([NH])=O + [SiH3]C1=C[CH]C1	85.6
C-C	[CH3] (methyl radical) + O=[C]NC1C=C([SiH3])C1	88.1
Si-H	CC(=O)NC1C=C([SiH2])C1 + [H] (hydrogen atom)	90.2
C-H	CC(=O)NC1[CH]C([SiH3])=C1 + [H] (hydrogen atom)	92.0
C-N	C[C]=O (acetyl radical) + [NH]C1C=C([SiH3])C1	96.0
C-H	[CH2]C(=O)NC1C=C([SiH3])C1 + [H] (hydrogen atom)	98.4
C-Si	CC(=O)NC1C=[C]C1 + [SiH3]	99.0
N-H	CC(=O)[N]C1C=C([SiH3])C1 + [H] (hydrogen atom)	107.0
C-H	CC(=O)NC1[C]=C([SiH3])C1 + [H] (hydrogen atom)	110.5

Fc1ccc(CN=Cc2ccco2)cc1:

bond	radicals formed	enthalpy of homolysis (kcal/mol)
C-N	[CH2]c1ccc(F)cc1 + [N]=Cc1ccco1	65.0
C-H	Fc1ccc([CH]N=Cc2ccco2)cc1 + [H] (hydrogen atom)	72.1
C-C	Fc1cc[c]cc1 + [CH2]N=Cc1ccco1	84.7
C-H	Fc1ccc(CN=[C]c2ccco2)cc1 + [H] (hydrogen atom)	98.7
C-H	Fc1c[c]c(CN=Cc2ccco2)cc1 + [H] (hydrogen atom)	112.8
C-C	[CH]=NCc1ccc(F)cc1 + [c]1ccco1	114.2
C-H	Fc1[c]cc(CN=Cc2ccco2)cc1 + [H] (hydrogen atom)	114.9
C-H	Fc1ccc(CN=Cc2cc[c]o2)cc1 + [H] (hydrogen atom)	119.9
C-H	Fc1ccc(CN=Cc2c[c]co2)cc1 + [H] (hydrogen atom)	120.0
C-H	Fc1ccc(CN=Cc2[c]cco2)cc1 + [H] (hydrogen atom)	120.9
C-F	[F] (fluorine atom) + [c]1ccc(CN=Cc2ccco2)cc1	126.6

CC(O)(C#N)C(=O)O:

bond	radicals formed	enthalpy of homolysis (kcal/mol)
C-C	[CH3] (methyl radical) + N#C[C](O)C(=O)O	74.1
C-C	C[C](O)C#N + O=[C]O	75.2
C-O	C[C](C#N)C(=O)O + [OH] (hydroxyl radical)	81.1
C-C	C[C](O)C(=O)O + [C]#N	95.8
C-H	[CH2]C(O)(C#N)C(=O)O + [H] (hydrogen atom)	104.4
C-O	CC(O)([C]=O)C#N + [OH] (hydroxyl radical)	110.5
O-H	CC([O])(C#N)C(=O)O + [H] (hydrogen atom)	111.3
O-H	CC(O)(C#N)C([O])=O + [H] (hydrogen atom)	113.1

NC(=O)c1ccnc([N+](=O)[O-])c1:

bond	radicals formed	enthalpy of homolysis (kcal/mol)
C-N	NC(=O)c1c[c]ncc1 + O=[N+][O-]	66.1
C-C	N[C]=O + O=[N+]([O-])c1c[c]ccn1	99.5
C-N	[NH2] (amino radical) + O=[C]c1ccnc([N+](=O)[O-])c1	100.8
C-H	NC(=O)c1c[c]nc([N+](=O)[O-])c1 + [H] (hydrogen atom)	109.6
N-H	[NH]C(=O)c1ccnc([N+](=O)[O-])c1 + [H] (hydrogen atom)	112.1
C-H	NC(=O)c1[c]c([N+](=O)[O-])ncc1 + [H] (hydrogen atom)	113.2
C-H	NC(=O)c1[c]cnc([N+](=O)[O-])c1 + [H] (hydrogen atom)	113.6

Fc1ccc(-c2ccno2)cc1:

bond	radicals formed	enthalpy of homolysis (kcal/mol)
C-H	Fc1c[c]c(-c2ccno2)cc1 + [H] (hydrogen atom)	113.3
C-H	Fc1[c]cc(-c2ccno2)cc1 + [H] (hydrogen atom)	115.6
C-H	Fc1ccc(-c2c[c]no2)cc1 + [H] (hydrogen atom)	117.0
C-H	Fc1ccc(-c2[c]cno2)cc1 + [H] (hydrogen atom)	121.1
C-F	[F] (fluorine atom) + [c]1ccc(-c2ccno2)cc1	126.6
C-C	Fc1cc[c]cc1 + [c]1ccno1	127.0

COCS(=O)(=O)NC[N+](=O)[O-]:

bond	radicals formed	enthalpy of homolysis (kcal/mol)
C-N	[CH2]NS(=O)(=O)COC + O=[N+][O-]	57.4
C-S	[CH2]OC + O=[N+]([O-])CN[S](=O)=O	71.6
N-S	COC[S](=O)=O + [NH]C[N+](=O)[O-]	73.2
C-O	[CH3] (methyl radical) + [O]CS(=O)(=O)NC[N+](=O)[O-]	86.8
C-O	C[O] (methoxy radical) + [CH2]S(=O)(=O)NC[N+](=O)[O-]	86.9
C-H	COCS(=O)(=O)N[CH][N+](=O)[O-] + [H] (hydrogen atom)	91.3
C-N	COCS([NH])(=O)=O + [CH2][N+](=O)[O-]	91.6
C-H	CO[CH]S(=O)(=O)NC[N+](=O)[O-] + [H] (hydrogen atom)	94.6
C-H	[CH2]OCS(=O)(=O)NC[N+](=O)[O-] + [H] (hydrogen atom)	98.7
N-H	COCS(=O)(=O)[N]C[N+](=O)[O-] + [H] (hydrogen atom)	111.9